**Geometry and vibrations of CC[C@H](Cl)[C@H]1CO1, C5H9ClO (calculated, gas phase, Å, at the energy minimum)**

16
CC[C@H](Cl)[C@H]1CO1
O 0.2857 0.4365 -2.2294
H 1.6862 -0.0219 0.1400
C -0.4153 0.0455 0.0957
H 1.9665 -0.2007 2.6179
C 1.0235 0.1289 2.1860
H 1.0103 1.2188 2.2006
H -1.5434 0.0088 -3.2322
C -1.1453 0.4594 -2.3334
C 0.8714 -0.3925 0.7667
H 0.2153 -0.2274 2.8215
C -0.4821 -0.3753 -1.3414
Cl -1.8435 -0.6636 0.9282
H -0.5352 1.1262 0.1601
H -0.4042 -1.4430 -1.5180
H -1.6098 1.3833 -2.0124
H 0.9201 -1.4829 0.7501

Harmonic vibrations (cm^-1): 82, 108, 170, 212, 215, 303, 382, 449, 465, 698, 825, 843, 876, 917, 979, 1056, 1074, 1106, 1138, 1159, 1169, 1197, 1240, 1282, 1286, 1329, 1393, 1421, 1463, 1486, 1507, 1515, 1537, 3037, 3044, 3078, 3095, 3117, 3120, 3132, 3141, 3215
Zero-point energy: 84.1 kcal/mol
Entropy at 298.15 K (vibrations below 60 cm^-1 counted as 60): 368.6 J/(mol K)
Rotational constants (GHz): 2.984, 1.561, 1.103